## Computed isomers (gas phase, 298.15 K, ±0.014 eV)

### C13H16

isomer: ΔH relative to the lowest isomer listed (eV)
- C1=C[C@@H](Cc2ccccc2)CCC1: 0.000
- C/C(=C\c1ccccc1)C1CCC1: 0.915
- CC(C)C=C=CCc1ccccc1: 1.191
- C#CCc1ccc(C(C)(C)C)cc1: 1.280
- C#CC[C@@H](C)CCc1ccccc1: 1.322
- c1ccc(C[C@@H]2C[C@H]2C2CC2)cc1: 1.423

### C15H22N4S

- C=Cc1cnsc1/N=N/[C@@H]1C[C@H](C=C)CN[C@H]1C(C)C: 0.000
- C=Cc1cnsc1/N=N/[C@@H]1C[C@@H](C=C)CN[C@H]1C(C)C: 0.126

### C14H17ClN4O2S

- OCCCC[C@@H](O)[C@@](Cl)(/N=C/c1ccccc1)c1nnsn1: 0.000
- OCCCC[C@@H](O)[C@](Cl)(/N=C/c1ccccc1)c1nnsn1: 0.032
- OCCCC[C@@H](O)[C@@](Cl)(/N=C\c1ccccc1)c1nnsn1: 0.334
- OCCCC[C@@H](O)[C@](Cl)(/N=C\c1ccccc1)c1nnsn1: 0.383

### C17H28ClF3O2Si

- CC(=O)[C@@]12COC[C@@H]1C[C@@H]([Si@@](C)(CC(C)(C)C)[C@H](Cl)C(F)(F)F)C2: 0.000
- CC(=O)[C@@]12COC[C@@H]1C[C@@H]([Si@@](C)(CC(C)(C)C)[C@@H](Cl)C(F)(F)F)C2: 0.012
- CC(=O)[C@@]12COC[C@@H]1C[C@@H]([Si@](C)(CC(C)(C)C)[C@@H](Cl)C(F)(F)F)C2: 0.029
- CC(=O)[C@@]12COC[C@H]1C[C@@H]([Si@](C)(CC(C)(C)C)[C@H](Cl)C(F)(F)F)C2: 0.635